## Computed conformers (isolated molecules, atoms numbered as in the SMILES, hydrogens last, from a machine-learned potential, ±0.4 kJ/mol)

### NCc1nc(N)nc(C(=O)F)n1

| conformer | shape | relative energy (kJ/mol) |
| --- | --- | --- |
| 1 | H13-N1-C2-C3 -66°; N1-C2-C3-N4 152°; N4-C5-N6-H17 180°; N7-C8-C9-O10 177° | 0.00 |
| 2 | H13-N1-C2-C3 -58°; N1-C2-C3-N4 1°; N4-C5-N6-H17 -179°; N7-C8-C9-O10 2° | 0.55 |
| 3 | H13-N1-C2-C3 -49°; N1-C2-C3-N4 -147°; N4-C5-N6-H17 1°; N7-C8-C9-O10 -175° | 2.81 |
| 4 | H13-N1-C2-C3 -168°; N1-C2-C3-N4 24°; N4-C5-N6-H17 -5°; N7-C8-C9-O10 178° | 4.13 |

### NCc1nc(/N=N/c2nnno2)c[nH]1

| conformer | shape | relative energy (kJ/mol) |
| --- | --- | --- |
| 1 | H15-N1-C2-C3 160°; N1-C2-C3-N4 157°; N4-C5-N6-N7 -1°; N6-N7-C8-N9 176° | 0.00 |
| 2 | H15-N1-C2-C3 -80°; N1-C2-C3-N4 156°; N4-C5-N6-N7 179°; N6-N7-C8-N9 178° | 1.50 |
| 3 | H15-N1-C2-C3 -162°; N1-C2-C3-N4 -156°; N4-C5-N6-N7 -2°; N6-N7-C8-N9 -33° | 1.82 |
| 4 | H15-N1-C2-C3 58°; N1-C2-C3-N4 1°; N4-C5-N6-N7 0°; N6-N7-C8-N9 180° | 10.92 |

### NCc1nc(NB(O)O)c(/C=N\O)s1

| conformer | shape | relative energy (kJ/mol) |
| --- | --- | --- |
| 1 | H15-N1-C2-C3 57°; N1-C2-C3-N4 -68°; N4-C5-N6-B7 -3°; C5-N6-B7-O8 179°; N6-B7-O8-H20 -180°; hydrogen bond N6-H···O13 1.97 Å; hydrogen bond O9-H···N4 1.92 Å | 0.00 |
| 2 | H15-N1-C2-C3 -55°; N1-C2-C3-N4 60°; N4-C5-N6-B7 130°; C5-N6-B7-O8 -169°; N6-B7-O8-H20 -180° | 31.28 |
| 3 | H15-N1-C2-C3 -169°; N1-C2-C3-N4 50°; N4-C5-N6-B7 130°; C5-N6-B7-O8 -170°; N6-B7-O8-H20 180° | 35.81 |

### NCc1nc(NC(F)F)n[nH]1

| conformer | shape | relative energy (kJ/mol) |
| --- | --- | --- |
| 1 | H12-N1-C2-C3 159°; N1-C2-C3-N4 163°; N4-C5-N6-C7 -30°; C5-N6-C7-F8 -80° | 0.00 |
| 2 | H12-N1-C2-C3 -161°; N1-C2-C3-N4 -162°; N4-C5-N6-C7 160°; C5-N6-C7-F8 165° | 0.62 |
| 3 | H12-N1-C2-C3 56°; N1-C2-C3-N4 -51°; N4-C5-N6-C7 -31°; C5-N6-C7-F8 163° | 8.94 |